## Calculated bond lengths and angles (gas phase, atoms numbered as in the SMILES, hydrogens last)

### c1n[nH]c(CS[C@@H]2CCCCOC2)n1

bond: length (Å)
- C1:N2: 1.320
- N2:N3: 1.352
- N3:C4: 1.342
- C4-C5: 1.492
- C5-S6: 1.811
- S6-C7: 1.818
- C7-C8: 1.531
- C8-C9: 1.532
- C9-C10: 1.538
- C10-C11: 1.518
- C11-O12: 1.426
- O12-C13: 1.409
- C4:N14: 1.323
- N14:C1: 1.359
- C13-C7: 1.525
- C1-H15: 1.076
- N3-H16: 1.015
- C5-H17: 1.091
- C5-H18: 1.087
- C7-H19: 1.094
- C8-H20: 1.093
- C8-H21: 1.091
- C9-H22: 1.090
- C9-H23: 1.091
- C10-H24: 1.090
- C10-H25: 1.092
- C11-H26: 1.095
- C11-H27: 1.088
- C13-H28: 1.097
- C13-H29: 1.090

angle: value (degrees)
- N2-C1-N14: 115.2
- C1-N2-N3: 102.0
- N2-N3-C4: 110.3
- N3-C4-C5: 125.5
- N3-C4-N14: 110.0
- C5-C4-N14: 124.5
- C4-C5-S6: 115.1
- C5-S6-C7: 101.7
- S6-C7-C8: 108.4
- S6-C7-C13: 114.6
- C8-C7-C13: 113.0
- C7-C8-C9: 116.9
- C8-C9-C10: 117.1
- C9-C10-C11: 116.7

### CP(C)CC[C@@H]1CC[C@@H]([Si](C)(C)C)CNC1

bond: length (Å)
- C1-P2: 1.838
- P2-C3: 1.837
- P2-C4: 1.844
- C4-C5: 1.525
- C5-C6: 1.530
- C6-C7: 1.533
- C7-C8: 1.531
- C8-C9: 1.538
- C9-Si10: 1.888
- Si10-C11: 1.871
- Si10-C12: 1.872
- Si10-C13: 1.872
- C9-C14: 1.526
- C14-N15: 1.463
- N15-C16: 1.461
- C16-C6: 1.529
- C1-H17: 1.090
- C1-H18: 1.089
- C1-H19: 1.092
- C3-H20: 1.092
- C3-H21: 1.089
- C3-H22: 1.090
- C4-H23: 1.094
- C4-H24: 1.094
- C5-H25: 1.094
- C5-H26: 1.094
- C6-H27: 1.096
- C7-H28: 1.093
- C7-H29: 1.093
- C8-H30: 1.095
- C8-H31: 1.093
- C9-H32: 1.098
- C11-H33: 1.091
- C11-H34: 1.091
- C11-H35: 1.091
- C12-H36: 1.091
- C12-H37: 1.091
- C12-H38: 1.092
- C13-H39: 1.091
- C13-H40: 1.091
- C13-H41: 1.091
- C14-H42: 1.091
- C14-H43: 1.103
- N15-H44: 1.009
- C16-H45: 1.098
- C16-H46: 1.091

angle: value (degrees)
- C1-P2-C3: 98.7
- C1-P2-C4: 99.5
- C3-P2-C4: 98.8
- P2-C4-C5: 112.5
- C4-C5-C6: 114.7
- C5-C6-C7: 108.7
- C5-C6-C16: 112.0
- C7-C6-C16: 112.7
- C6-C7-C8: 116.4
- C7-C8-C9: 113.7
- C8-C9-Si10: 111.1
- C8-C9-C14: 113.9
- Si10-C9-C14: 111.3
- C9-Si10-C11: 109.1

### CP(C)CC[C@@H]1CC[C@H]([Si](C)(C)C)CNC1

bond: length (Å)
- C1-P2: 1.838
- P2-C3: 1.841
- P2-C4: 1.850
- C4-C5: 1.529
- C5-C6: 1.529
- C6-C7: 1.532
- C7-C8: 1.533
- C8-C9: 1.536
- C9-Si10: 1.889
- Si10-C11: 1.871
- Si10-C12: 1.872
- Si10-C13: 1.871
- C9-C14: 1.536
- C14-N15: 1.458
- N15-C16: 1.454
- C16-C6: 1.536
- C1-H17: 1.089
- C1-H18: 1.092
- C1-H19: 1.090
- C3-H20: 1.090
- C3-H21: 1.092
- C3-H22: 1.088
- C4-H23: 1.093
- C4-H24: 1.094
- C5-H25: 1.095
- C5-H26: 1.094
- C6-H27: 1.096
- C7-H28: 1.092
- C7-H29: 1.093
- C8-H30: 1.093
- C8-H31: 1.095
- C9-H32: 1.100
- C11-H33: 1.091
- C11-H34: 1.091
- C11-H35: 1.091
- C12-H36: 1.091
- C12-H37: 1.091
- C12-H38: 1.091
- C13-H39: 1.091
- C13-H40: 1.091
- C13-H41: 1.090
- C14-H42: 1.092
- C14-H43: 1.095
- N15-H44: 1.011
- C16-H45: 1.093
- C16-H46: 1.094

angle: value (degrees)
- C1-P2-C3: 97.7
- C1-P2-C4: 98.2
- C3-P2-C4: 101.3
- P2-C4-C5: 114.3
- C4-C5-C6: 115.8
- C5-C6-C7: 112.7
- C5-C6-C16: 108.2
- C7-C6-C16: 113.3
- C6-C7-C8: 115.3
- C7-C8-C9: 113.6
- C8-C9-Si10: 111.4
- C8-C9-C14: 113.7
- Si10-C9-C14: 110.8
- C9-Si10-C11: 109.5

### C=Cc1ccoc1

bond: length (Å)
- C1=C2: 1.336
- C2-C3: 1.454
- C3:C4: 1.439
- C4:C5: 1.352
- C5:O6: 1.361
- O6:C7: 1.358
- C7:C3: 1.361
- C1-H8: 1.081
- C1-H9: 1.079
- C2-H10: 1.083
- C4-H11: 1.075
- C5-H12: 1.074
- C7-H13: 1.075

angle: value (degrees)
- C1-C2-C3: 124.9
- C2-C3-C4: 128.8
- C2-C3-C7: 126.0
- C4-C3-C7: 105.2
- C3-C4-C5: 106.3
- C4-C5-O6: 110.9
- C5-O6-C7: 106.3
- O6-C7-C3: 111.3